Computed electron affinities of radicals (gas phase, 298.15 K, from a machine-learned potential, ±0.02 eV)

{"radical": "[NH]CCN(C=O)CCCl", "anion": "[NH-]CCN(C=O)CCCl", "electron_affinity_ev": 1.509}
{"radical": "CN(CC[NH])C(=O)CCl", "anion": "CN(CC[NH-])C(=O)CCl", "electron_affinity_ev": 1.519}
{"radical": "CC[CH]C(=O)ON=CN(C)C", "anion": "CC[CH-]C(=O)ON=CN(C)C", "electron_affinity_ev": 1.601}
{"radical": "CN(CCN)C(=O)[CH]Cl", "anion": "CN(CCN)C(=O)[CH-]Cl", "electron_affinity_ev": 1.921}
{"radical": "[NH]C(=O)c1cccc(C(F)(F)F)n1", "anion": "[NH-]C(=O)c1cccc(C(F)(F)F)n1", "electron_affinity_ev": 3.290}